# Bond dissociation enthalpies (calculated, isolated molecules, 298.15 K, some bonds left out, ±0.7 kcal/mol)

## CC(=O)c1cccc(C(F)(F)F)c1NCc1nc[nH]c1C#N

bond	radicals formed	bond dissociation enthalpy (kcal/mol)
C-N	CC(=O)c1cccc(C(F)(F)F)c1[NH] + [CH2]c1nc[nH]c1C#N	63.3
C-H	CC(=O)c1cccc(C(F)(F)F)c1N[CH]c1nc[nH]c1C#N + [H] (hydrogen atom)	80.7
C-C	[CH3] (methyl radical) + N#Cc1[nH]cnc1CNc1c([C]=O)cccc1C(F)(F)F	85.3
C-C	C[C]=O (acetyl radical) + N#Cc1[nH]cnc1CNc1[c]cccc1C(F)(F)F	93.8
N-H	CC(=O)c1cccc(C(F)(F)F)c1NCC1=C(C#N)[N]C=N1 + [H] (hydrogen atom)	95.3
C-H	[CH2]C(=O)c1cccc(C(F)(F)F)c1NCc1nc[nH]c1C#N + [H] (hydrogen atom)	96.0
N-H	CC(=O)c1cccc(C(F)(F)F)c1[N]Cc1nc[nH]c1C#N + [H] (hydrogen atom)	97.9
C-N	CC(=O)c1[c]c(C(F)(F)F)ccc1 + N#Cc1[nH]cnc1C[NH]	99.4
C-C	[CH2]Nc1c(C(C)=O)cccc1C(F)(F)F + N#Cc1[c]nc[nH]1	101.8
C-C	CC(=O)c1ccc[c]c1NCc1nc[nH]c1C#N + F[C](F)F	102.2
C-H	CC(=O)c1[c]ccc(C(F)(F)F)c1NCc1nc[nH]c1C#N + [H] (hydrogen atom)	110.7
C-H	CC(=O)c1cc[c]c(C(F)(F)F)c1NCc1nc[nH]c1C#N + [H] (hydrogen atom)	112.5
C-H	CC(=O)c1c[c]cc(C(F)(F)F)c1NCc1nc[nH]c1C#N + [H] (hydrogen atom)	114.5
C-H	CC(=O)c1cccc(C(F)(F)F)c1NCc1n[c][nH]c1C#N + [H] (hydrogen atom)	117.5
C-F	CC(=O)c1cccc([C](F)F)c1NCc1nc[nH]c1C#N + [F] (fluorine atom)	118.3
C-C	CC(=O)c1cccc(C(F)(F)F)c1NCc1[c][nH]cn1 + [C]#N	142.5

## CC(=O)c1cccc(C(N)=O)c1B(O)O

bond	radicals formed	bond dissociation enthalpy (kcal/mol)
C-C	[CH3] (methyl radical) + NC(=O)c1cccc([C]=O)c1B(O)O	87.6
C-H	[CH2]C(=O)c1cccc(C(N)=O)c1B(O)O + [H] (hydrogen atom)	96.6
C-C	C[C]=O (acetyl radical) + NC(=O)c1ccc[c]c1B(O)O	99.2
C-N	CC(=O)c1cccc([C]=O)c1B(O)O + [NH2] (amino radical)	100.4
C-C	CC(=O)c1ccc[c]c1B(O)O + N[C]=O	101.3
C-H	CC(=O)c1[c]ccc(C(N)=O)c1B(O)O + [H] (hydrogen atom)	112.0
C-H	CC(=O)c1c[c]cc(C(N)=O)c1B(O)O + [H] (hydrogen atom)	113.1
N-H	CC(=O)c1cccc(C([NH])=O)c1B(O)O + [H] (hydrogen atom)	113.4
C-H	CC(=O)c1cc[c]c(C(N)=O)c1B(O)O + [H] (hydrogen atom)	114.6
O-H	CC(=O)c1cccc(C(N)=O)c1B([O])O + [H] (hydrogen atom)	115.1
C-B	CC(=O)c1[c]c(C(N)=O)ccc1 + O[B]O	115.7

## CC(=O)c1cccc(C(N)=O)c1CN

bond	radicals formed	bond dissociation enthalpy (kcal/mol)
C-N	[CH2]c1c(C(C)=O)cccc1C(N)=O + [NH2] (amino radical)	79.4
C-H	CC(=O)c1cccc(C(N)=O)c1[CH]N + [H] (hydrogen atom)	84.0
C-C	[CH3] (methyl radical) + NCc1c([C]=O)cccc1C(N)=O	84.1
C-C	CC(=O)c1[c]c(C(N)=O)ccc1 + [CH2]N	93.7
C-H	[CH2]C(=O)c1cccc(C(N)=O)c1CN + [H] (hydrogen atom)	95.5
C-C	C[C]=O (acetyl radical) + NCc1[c]cccc1C(N)=O	96.0
N-H	CC(=O)c1cccc(C(N)=O)c1C[NH] + [H] (hydrogen atom)	101.5
C-N	CC(=O)c1cccc([C]=O)c1CN + [NH2] (amino radical)	101.5
C-C	CC(=O)c1ccc[c]c1CN + N[C]=O	102.1
C-H	CC(=O)c1[c]ccc(C(N)=O)c1CN + [H] (hydrogen atom)	111.5
C-H	CC(=O)c1c[c]cc(C(N)=O)c1CN + [H] (hydrogen atom)	113.1
C-H	CC(=O)c1cc[c]c(C(N)=O)c1CN + [H] (hydrogen atom)	114.6
N-H	CC(=O)c1cccc(C([NH])=O)c1CN + [H] (hydrogen atom)	114.9

## CC(=O)c1cccc(CCNO)c1C(C)(C)C

bond	radicals formed	bond dissociation enthalpy (kcal/mol)
N-O	CC(=O)c1cccc(CC[NH])c1C(C)(C)C + [OH] (hydroxyl radical)	62.9
C-C	C[C](C)c1c(CCNO)cccc1C(C)=O + [CH3] (methyl radical)	67.6
C-N	[CH2]Cc1cccc(C(C)=O)c1C(C)(C)C + [NH]O	70.0
C-C	[CH2]c1cccc(C(C)=O)c1C(C)(C)C + [CH2]NO	72.1
O-H	CC(=O)c1cccc(CCN[O])c1C(C)(C)C + [H] (hydrogen atom)	74.9
C-C	CC(=O)c1[c]c(CCNO)ccc1 + C[C](C)C (tert-butyl radical)	78.9
C-C	[CH3] (methyl radical) + CC(C)(C)c1c([C]=O)cccc1CCNO	79.8
N-H	CC(=O)c1cccc(CC[N]O)c1C(C)(C)C + [H] (hydrogen atom)	82.0
C-C	C[C]=O (acetyl radical) + CC(C)(C)c1[c]cccc1CCNO	83.1
C-H	CC(=O)c1cccc([CH]CNO)c1C(C)(C)C + [H] (hydrogen atom)	89.0
C-C	CC(=O)c1ccc[c]c1C(C)(C)C + [CH2]CNO	91.0
C-H	CC(=O)c1cccc(C[CH]NO)c1C(C)(C)C + [H] (hydrogen atom)	94.5
C-H	[CH2]C(=O)c1cccc(CCNO)c1C(C)(C)C + [H] (hydrogen atom)	95.9
C-H	[CH2]C(C)(C)c1c(CCNO)cccc1C(C)=O + [H] (hydrogen atom)	97.9
C-H	CC(=O)c1cc[c]c(CCNO)c1C(C)(C)C + [H] (hydrogen atom)	110.3
C-H	CC(=O)c1[c]ccc(CCNO)c1C(C)(C)C + [H] (hydrogen atom)	111.5
C-H	CC(=O)c1c[c]cc(CCNO)c1C(C)(C)C + [H] (hydrogen atom)	113.0

## CC(=O)c1cccc(NC(=O)Nc2cnn(C=CF)c2)c1

bond	radicals formed	bond dissociation enthalpy (kcal/mol)
C-N	CC(=O)c1cccc(N[C]=O)c1 + [NH]c1cnn(C=CF)c1	80.5
C-N	CC(=O)c1cccc([NH])c1 + O=[C]Nc1cnn(C=CF)c1	82.6
C-C	[CH3] (methyl radical) + O=[C]c1cccc(NC(=O)Nc2cnn(C=CF)c2)c1	85.3
N-H	CC(=O)c1cccc(NC(=O)[N]c2cnn(C=CF)c2)c1 + [H] (hydrogen atom)	85.6
N-H	CC(=O)c1cccc([N]C(=O)Nc2cnn(C=CF)c2)c1 + [H] (hydrogen atom)	91.9
C-H	[CH2]C(=O)c1cccc(NC(=O)Nc2cnn(C=CF)c2)c1 + [H] (hydrogen atom)	96.6
C-C	C[C]=O (acetyl radical) + O=C(Nc1c[c]ccc1)Nc1cnn(C=CF)c1	98.4
C-N	CC(=O)c1cccc(NC(=O)NC2=C[N]N=C2)c1 + [CH]=CF	100.1
C-N	CC(=O)c1c[c]ccc1 + [NH]C(=O)Nc1cnn(C=CF)c1	104.0
C-N	CC(=O)c1cccc(NC([NH])=O)c1 + FC=Cn1c[c]cn1	109.8
C-H	CC(=O)c1[c]c(NC(=O)Nc2cnn(C=CF)c2)ccc1 + [H] (hydrogen atom)	112.6
C-H	CC(=O)c1cccc(NC(=O)Nc2cnn([C]=CF)c2)c1 + [H] (hydrogen atom)	112.6
C-H	CC(=O)c1[c]ccc(NC(=O)Nc2cnn(C=CF)c2)c1 + [H] (hydrogen atom)	112.7
C-H	CC(=O)c1c[c]cc(NC(=O)Nc2cnn(C=CF)c2)c1 + [H] (hydrogen atom)	112.7
C-H	CC(=O)c1cc[c]c(NC(=O)Nc2cnn(C=CF)c2)c1 + [H] (hydrogen atom)	113.3
C-H	CC(=O)c1cccc(NC(=O)Nc2cnn(C=[C]F)c2)c1 + [H] (hydrogen atom)	116.1
C-H	CC(=O)c1cccc(NC(=O)Nc2[c]nn(C=CF)c2)c1 + [H] (hydrogen atom)	118.2
C-H	CC(=O)c1cccc(NC(=O)Nc2[c]n(C=CF)nc2)c1 + [H] (hydrogen atom)	121.1
C-F	[CH]=Cn1cc(NC(=O)Nc2cccc(C(C)=O)c2)cn1 + [F] (fluorine atom)	122.7

## CC(=O)c1cccc2c(Br)cnnc12

bond	radicals formed	bond dissociation enthalpy (kcal/mol)
C-Br	CC(=O)c1cccc2[c]cnnc12 + [Br] (bromine atom)	80.0
C-C	[CH3] (methyl radical) + O=[C]c1cccc2c(Br)cnnc12	85.6
C-H	[CH2]C(=O)c1cccc2c(Br)cnnc12 + [H] (hydrogen atom)	95.4
C-C	C[C]=O (acetyl radical) + Brc1cnnc2[c]cccc12	97.3
C-H	CC(=O)c1cccc2c(Br)[c]nnc12 + [H] (hydrogen atom)	111.9
C-H	CC(=O)c1c[c]cc2c(Br)cnnc12 + [H] (hydrogen atom)	113.2
C-H	CC(=O)c1cc[c]c2c(Br)cnnc12 + [H] (hydrogen atom)	113.8
C-H	CC(=O)c1[c]ccc2c(Br)cnnc12 + [H] (hydrogen atom)	114.8

## CC(=O)c1cccc2cc(Br)c(OC(=CO)C(C)(C)C)cc12

bond	radicals formed	bond dissociation enthalpy (kcal/mol)
C-O	CC(=O)c1cccc2cc(Br)[c]cc12 + CC(C)(C)C([O])=CO	66.7
C-C	C[C](C)C(=CO)Oc1cc2c(C(C)=O)cccc2cc1Br + [CH3] (methyl radical)	73.1
C-O	CC(=O)c1cccc2cc(Br)c([O])cc12 + CC(C)(C)[C]=CO	79.4
O-H	CC(=O)c1cccc2cc(Br)c(OC(=C[O])C(C)(C)C)cc12 + [H] (hydrogen atom)	81.3
C-Br	CC(=O)c1cccc2c[c]c(OC(=CO)C(C)(C)C)cc12 + [Br] (bromine atom)	82.9
C-C	[CH3] (methyl radical) + CC(C)(C)C(=CO)Oc1cc2c([C]=O)cccc2cc1Br	82.9
C-H	[CH2]C(=O)c1cccc2cc(Br)c(OC(=CO)C(C)(C)C)cc12 + [H] (hydrogen atom)	95.8
C-C	C[C]=O (acetyl radical) + CC(C)(C)C(=CO)Oc1cc2[c]cccc2cc1Br	96.6
C-H	[CH2]C(C)(C)C(=CO)Oc1cc2c(C(C)=O)cccc2cc1Br + [H] (hydrogen atom)	102.3
C-C	CC(=O)c1cccc2cc(Br)c(O[C]=CO)cc12 + C[C](C)C (tert-butyl radical)	102.4
C-O	[CH]=C(Oc1cc2c(C(C)=O)cccc2cc1Br)C(C)(C)C + [OH] (hydroxyl radical)	110.5
C-H	CC(=O)c1[c]ccc2cc(Br)c(OC(=CO)C(C)(C)C)cc12 + [H] (hydrogen atom)	111.0
C-H	CC(=O)c1cccc2cc(Br)c(OC(=CO)C(C)(C)C)[c]c12 + [H] (hydrogen atom)	111.8
C-H	CC(=O)c1cccc2cc(Br)c(OC(=[C]O)C(C)(C)C)cc12 + [H] (hydrogen atom)	112.3
C-H	CC(=O)c1cc[c]c2cc(Br)c(OC(=CO)C(C)(C)C)cc12 + [H] (hydrogen atom)	113.2
C-H	CC(=O)c1c[c]cc2cc(Br)c(OC(=CO)C(C)(C)C)cc12 + [H] (hydrogen atom)	113.3
C-H	CC(=O)c1cccc2[c]c(Br)c(OC(=CO)C(C)(C)C)cc12 + [H] (hydrogen atom)	114.2

## CC(=O)c1cccc2nc3c(cc12)C(C#N)CCC3

bond	radicals formed	bond dissociation enthalpy (kcal/mol)
C-H	CC(=O)c1cccc2nc3c(cc12)[C](C#N)CCC3 + [H] (hydrogen atom)	79.0
C-C	[CH3] (methyl radical) + N#CC1CCCc2nc3cccc([C]=O)c3cc21	83.4
C-H	CC(=O)c1cccc2nc3c(cc12)C(C#N)CC[CH]3 + [H] (hydrogen atom)	86.3
C-C	C[C]=O (acetyl radical) + N#CC1CCCc2nc3ccc[c]c3cc21	95.8
C-H	[CH2]C(=O)c1cccc2nc3c(cc12)C(C#N)CCC3 + [H] (hydrogen atom)	95.9
C-H	CC(=O)c1cccc2nc3c(cc12)C(C#N)C[CH]C3 + [H] (hydrogen atom)	98.4
C-H	CC(=O)c1cccc2nc3c(cc12)C(C#N)[CH]CC3 + [H] (hydrogen atom)	99.8
C-C	CC(=O)c1cccc2nc3c(cc12)[CH]CCC3 + [C]#N	103.3
C-H	CC(=O)c1cccc2nc3c([c]c12)C(C#N)CCC3 + [H] (hydrogen atom)	111.3
C-H	CC(=O)c1[c]ccc2nc3c(cc12)C(C#N)CCC3 + [H] (hydrogen atom)	111.3
C-H	CC(=O)c1c[c]cc2nc3c(cc12)C(C#N)CCC3 + [H] (hydrogen atom)	113.0
C-H	CC(=O)c1cc[c]c2nc3c(cc12)C(C#N)CCC3 + [H] (hydrogen atom)	115.0